# Tautomeric equilibria, computed (gas phase, 298.15 K, from a machine-learned potential, ±2 kJ/mol)

tautomer A: tautomer B; ΔH (A to B) (kJ/mol); ΔG (A to B) (kJ/mol)
O=C(F)Cc1ccc(Cl)cc1: OC(F)=Cc1ccc(Cl)cc1; 80.8; 81.2
O=C(O)c1noc(S)n1: O=C(O)c1nc(=S)o[nH]1; 53.7; 55.4
O=C(O)c1noc(S)n1: O=C(O)c1noc(=S)[nH]1; -7.7; -6.0
O=C(NCS)NCc1ccccc1: OC(=NCS)NCc1ccccc1; 63.4; 64.8
O=C(NCS)NCc1ccccc1: OC(=NCc1ccccc1)NCS; 64.7; 67.3
CC(=O)CCC(C=O)CC(C)=O: CC(O)=CCC(C=C(C)O)=CO; 108.9; 108.6
CC(=O)CCC(C=O)CC(C)=O: CC(=O)CCC(=CO)CC(C)=O; 31.1; 30.3
CC(=O)CCC(C=O)CC(C)=O: C=C(O)CCC(C=O)C=C(C)O; 95.4; 97.5
CC(=O)CCC(C=O)CC(C)=O: CC(=O)CCC(C=O)C=C(C)O; 53.2; 47.3
CC(=O)NC1COC(NC(C)=O)C1: C=C(O)NC1CC(N=C(C)O)CO1; 158.6; 162.3
CC(=O)NC1COC(NC(C)=O)C1: C=C(O)NC1COC(N=C(C)O)C1; 146.4; 153.6
CC(=O)NC1COC(NC(C)=O)C1: CC(O)=NC1COC(N=C(C)O)C1; 100.7; 102.8
CC(=O)NC1COC(NC(C)=O)C1: C=C(O)NC1COC(NC(C)=O)C1; 113.6; 114.8
O=[N+]([O-])C1C=CCC=C1: [O-][N+](O)=C1C=CCC=C1; 2.0; 3.7
CC(=O)NCOC(=O)CC(C)(C)C: C=C(O)NCOC(O)=CC(C)(C)C; 219.3; 220.6
CC(=O)NCOC(=O)CC(C)(C)C: C=C(O)NCOC(=O)CC(C)(C)C; 100.1; 103.3
CC(=O)NCOC(=O)CC(C)(C)C: CC(=O)NCOC(O)=CC(C)(C)C; 113.9; 115.7
CC(=O)NCOC(=O)CC(C)(C)C: CC(O)=NCOC(O)=CC(C)(C)C; 178.2; 178.2
NC1CCCC(C(=O)O)C1: NC1CCCC(=C(O)O)C1; 105.3; 105.8
CSC(O)C(=O)OCOC(C)=O: CSC(=O)C(O)OCOC(C)=O; 20.5; 18.0
CSC(O)C(=O)OCOC(C)=O: C=C(O)OCOC(O)C(=O)SC; 128.9; 129.2
CSC(O)C(=O)OCOC(C)=O: CSC(O)=C(O)OCOC(C)=O; 97.1; 94.7
CSC(O)C(=O)OCOC(C)=O: C=C(O)OCOC(O)=C(O)SC; 210.2; 208.9
NC(=O)c1cccc(C(=O)NCF)c1: NC(=O)c1cccc(C(O)=NCF)c1; 46.4; 47.3
NC(=O)c1cccc(C(=O)NCF)c1: N=C(O)c1cccc(C(=O)NCF)c1; 58.0; 61.1
NC(=O)c1cccc(C(=O)NCF)c1: N=C(O)c1cccc(C(O)=NCF)c1; 94.6; 97.1
CC(C)C(CCC(=O)O)N=O: CC(C)C(CCC(=O)O)=NO; -71.7; -70.4
CC(C)C(CCC(=O)O)N=O: CC(C)C(CC=C(O)O)N=O; 99.0; 101.5
CC(C)C(CCC(=O)O)N=O: CC(C)C(CC=C(O)O)=NO; 19.2; 23.6
COCNC(=O)Cc1ccccc1: COCNC(O)=Cc1ccccc1; 86.9; 88.0
COCNC(=O)Cc1ccccc1: COCN=C(O)Cc1ccccc1; 53.1; 55.9